Torsional profiles of N#Cc1ccc(C=C=C[C@@H]2CO2)cc1 (calculated, isolated molecules, the rest relaxed at each angle, atoms numbered as in the SMILES, hydrogens last, machine-learned potential, ±0.4 kJ/mol)

{"c8_c9_c10_c11_angle_degrees": -150, "energy_kj_per_mol": 0}
{"c8_c9_c10_c11_angle_degrees": -120, "energy_kj_per_mol": 5}
{"c8_c9_c10_c11_angle_degrees": -90, "energy_kj_per_mol": 11}
{"c8_c9_c10_c11_angle_degrees": -60, "energy_kj_per_mol": 8}
{"c8_c9_c10_c11_angle_degrees": -30, "energy_kj_per_mol": 4}
{"c8_c9_c10_c11_angle_degrees": 0, "energy_kj_per_mol": 5}
{"c8_c9_c10_c11_angle_degrees": 30, "energy_kj_per_mol": 6}
{"c8_c9_c10_c11_angle_degrees": 60, "energy_kj_per_mol": 5}
{"c8_c9_c10_c11_angle_degrees": 90, "energy_kj_per_mol": 8}
{"c8_c9_c10_c11_angle_degrees": 120, "energy_kj_per_mol": 14}
{"c8_c9_c10_c11_angle_degrees": 150, "energy_kj_per_mol": 13}
{"c8_c9_c10_c11_angle_degrees": 180, "energy_kj_per_mol": 4}